# Computed proton affinities of c1ccc2c(c1)CCO2 (isolated molecules, 298.15 K, ±0.5 kcal/mol)

ion formed,atom,proton affinity (kcal/mol)
c1ccc2c(c1)CC[OH+]2,O,189.1